## Conformers (calculated, isolated molecules, atoms numbered as in the SMILES, hydrogens last, ±0.4 kJ/mol)

### Cc1ncsc1/C=C(\C#N)c1cccc2cnnc(C(C)C)c12

{"conformer": "1", "shape": "S5-C6-C7-C8 1°; C7-C8-C11-C12 -126°; N18-C19-C20-C21 -61°", "relative_energy_kj_per_mol": 0.0}
{"conformer": "2", "shape": "S5-C6-C7-C8 -140°; C7-C8-C11-C12 -123°; N18-C19-C20-C21 -58°", "relative_energy_kj_per_mol": 8.0}
{"conformer": "3", "shape": "S5-C6-C7-C8 -135°; C7-C8-C11-C12 59°; N18-C19-C20-C21 -66°", "relative_energy_kj_per_mol": 9.0}
{"conformer": "4", "shape": "S5-C6-C7-C8 -133°; C7-C8-C11-C12 86°; N18-C19-C20-C21 -81°", "relative_energy_kj_per_mol": 10.0}

### Cc1ncsc1/N=C(/c1cccc2cnccc12)P(C)C

{"conformer": "1", "shape": "S5-C6-N7-C8 -125°; N7-C8-C9-C10 -56°; N7-C8-P19-C20 49°", "relative_energy_kj_per_mol": 0.0}
{"conformer": "2", "shape": "S5-C6-N7-C8 44°; N7-C8-C9-C10 111°; N7-C8-P19-C20 156°", "relative_energy_kj_per_mol": 0.9}
{"conformer": "3", "shape": "S5-C6-N7-C8 128°; N7-C8-C9-C10 -118°; N7-C8-P19-C20 -139°", "relative_energy_kj_per_mol": 1.0}
{"conformer": "4", "shape": "S5-C6-N7-C8 -55°; N7-C8-C9-C10 -114°; N7-C8-P19-C20 -49°", "relative_energy_kj_per_mol": 1.2}